# Calculated enthalpies of isomers (isolated molecules, 298.15 K)

## C7H9NO3 (±0.9 kJ/mol)

isomer: enthalpy above the lowest of these (kJ/mol)
- CC(=O)/C=C/C=N/CC(=O)O: 0
- CC(=O)/C=C\C=N\CC(=O)O: 8
- CC(=O)/C=C/C=N\CC(=O)O: 10
- CC(=O)/C=C\C=N/CC(=O)O: 20

## C6H9FO3S (±2 kJ/mol)

- O=C(O)CCC(=O)SCCF: 0
- CC(=O)OCSC(=O)CCF: 49
- COC(=O)CC(=O)SCCF: 61

## C19H18N4O (±1.4 kJ/mol)

- O=C(N[C@@H](c1ccccc1)c1cccnc1)[C@H]1Cc2cn[nH]c2C1: 0
- O=C(N[C@@H](c1ccccc1)c1cccnc1)[C@@H]1Cc2cn[nH]c2C1: 1

## C5H8NO3P (±1.9 kJ/mol)

- CP(C)C(=O)C(=O)C(N)=O: 0
- CP(C)C(=C=O)C[N+](=O)[O-]: 304
- CP(C)CC(=C=O)[N+](=O)[O-]: 333

## C6H8O5 (±2 kJ/mol)

- O=C(O)/C=C/[C@@H](O)CC(=O)O: 0
- COC(=O)/C=C/C(=O)OCO: 76
- CC(=O)[C@@H](O)C(=O)OCC=O: 97

## C13H12OS (±1 kJ/mol)

- C/C(=C\Oc1ccccc1)c1cccs1: 0
- C/C(=C/Oc1ccccc1)c1cccs1: 2

## C3H6F3NOSi (±1.7 kJ/mol)

- FC(F)(F)O[C@@H]1C[N@]1[SiH3]: 0
- FC(F)(F)O[C@@H]1N[C@@H]1[SiH3]: 52

## C12H7N (±2 kJ/mol)

- C#Cc1cc2cccc(C#C)c2[nH]1: 0
- C#Cc1ccc2c(C#C)c[nH]c2c1: 4
- C#CC=C=Cc1ccc(C#N)cc1: 40
- C#CC#CCc1ccc(C#N)cc1: 44